Distorted molecules, calculated forces (meV/Å, ±9) and positions (Å). Atoms in the order of the SMILES, hydrogens last

**CN(C)c1ccc(CCl)cc1**

Energy above the relaxed shape: 1178 meV

{"atoms": ["C", "N", "C", "C", "C", "C", "C", "C", "Cl", "C", "C", "H", "H", "H", "H", "H", "H", "H", "H", "H", "H", "H", "H"],
 "forces": [[236.0, -956.0, -4022.0], [1376.0, 6438.0, 3819.0], [1725.0, -3419.0, -4232.0], [-1116.0, 939.0, 395.0], [2484.0, -871.0, -974.0], [-3202.0, 1959.0, 1450.0], [2335.0, -1654.0, -67.0], [-1592.0, 563.0, -68.0], [-97.0, 42.0, -501.0], [-469.0, 63.0, -344.0], [-481.0, -1661.0, -990.0], [-607.0, -328.0, 156.0], [59.0, -1142.0, 444.0], [-896.0, 828.0, 2948.0], [179.0, -553.0, -278.0], [-966.0, 99.0, 154.0], [518.0, -272.0, 1481.0], [-802.0, -489.0, 24.0], [1034.0, -464.0, -436.0], [422.0, 217.0, 94.0], [570.0, -448.0, 148.0], [-165.0, 145.0, 181.0], [-546.0, 964.0, 616.0]],
 "positions": [[2.751, 0.96, 0.476], [1.933, -0.304, 0.211], [2.588, -1.205, -0.515], [0.598, -0.136, 0.213], [-0.074, 1.05, 0.698], [-1.412, 1.111, 0.53], [-2.264, 0.098, 0.087], [-3.714, 0.174, 0.057], [-4.293, 0.85, -1.519], [-1.575, -1.059, -0.322], [-0.187, -1.147, -0.289], [3.833, 0.757, 0.464], [2.595, 1.747, -0.338], [2.514, 1.495, 1.302], [2.303, -2.194, -0.175], [3.698, -1.135, -0.453], [2.313, -1.136, -1.651], [0.548, 1.905, 1.005], [-2.0, 1.989, 0.911], [-4.232, -0.788, 0.136], [-4.184, 0.89, 0.747], [-2.096, -1.907, -0.76], [0.286, -2.056, -0.739]]}

**CO/C(Cc1ccc([N+](=O)[O-])cc1)=N/CC1CC1**

Energy above the relaxed shape: 8069 meV

{"atoms": ["C", "O", "C", "C", "C", "C", "C", "C", "N", "O", "O", "C", "C", "N", "C", "C", "C", "C", "H", "H", "H", "H", "H", "H", "H", "H", "H", "H", "H", "H", "H", "H", "H", "H"],
 "forces": [[-1930.0, 9145.0, 481.0], [1383.0, -837.0, -79.0], [-3146.0, 1353.0, 1308.0], [2904.0, -1936.0, -7316.0], [-389.0, 413.0, 1916.0], [5055.0, -481.0, -1121.0], [-8038.0, -2270.0, 7564.0], [11022.0, 1968.0, -10977.0], [-932.0, 590.0, 2699.0], [-335.0, -1472.0, 1916.0], [-282.0, 302.0, -1769.0], [-2242.0, -1035.0, 3467.0], [924.0, -875.0, 809.0], [894.0, 390.0, 557.0], [-4052.0, 15374.0, -4124.0], [2267.0, -14322.0, 3241.0], [5238.0, -1854.0, -6048.0], [-660.0, 605.0, 477.0], [1280.0, -246.0, -336.0], [2136.0, -8803.0, 2846.0], [-1853.0, -135.0, -3825.0], [-1315.0, 2255.0, 1666.0], [-1390.0, -891.0, 2359.0], [-3562.0, 306.0, 1495.0], [-562.0, 1676.0, -2204.0], [47.0, -86.0, -196.0], [172.0, 554.0, -1131.0], [1554.0, -1361.0, 1817.0], [-561.0, -897.0, -599.0], [-912.0, 133.0, 2.0], [-704.0, 3474.0, 1177.0], [-2453.0, -2535.0, 2141.0], [916.0, 1110.0, 1563.0], [-473.0, 386.0, 227.0]],
 "positions": [[-3.999, 0.573, 0.35], [-2.869, 1.415, 0.269], [-1.801, 0.928, -0.573], [-0.745, 1.971, -0.294], [0.395, 1.397, 0.402], [0.081, 0.996, 1.67], [1.158, 0.51, 2.443], [2.324, 0.294, 2.129], [3.528, -0.252, 2.736], [3.253, -0.684, 3.83], [4.683, -0.136, 2.381], [2.757, 0.857, 0.652], [1.716, 1.37, -0.082], [-2.039, -0.074, -1.303], [-0.913, -0.656, -2.127], [-0.63, -1.798, -1.705], [0.677, -2.385, -1.975], [0.364, -2.218, -0.602], [-4.793, 1.038, 1.003], [-3.864, -0.306, 0.579], [-4.404, 0.557, -0.56], [-1.128, 2.87, -0.027], [-0.257, 2.3, -1.405], [-0.82, 1.141, 2.064], [1.024, -0.024, 3.528], [3.795, 0.845, 0.376], [1.902, 1.716, -1.057], [-1.387, -0.417, -3.204], [-0.056, 0.084, -1.99], [-1.322, -2.61, -1.834], [0.834, -3.549, -2.426], [1.522, -1.582, -2.591], [0.808, -1.356, -0.238], [0.269, -3.115, -0.008]]}